Heats of reaction, computed (gas phase, 298.15 K, ±0.6 kcal/mol)

reaction	type	reaction enthalpy (kcal/mol)
C#CC=COCC=C + 1,3-butadiene (C=CC=C) = C#CC1CC=CCC1OCC=C	Diels-Alder reaction with 1,3-butadiene	-34.6
C#CC=COCC=C + hydrogen bromide (Br) = C#CC=COCCCBr	addition of hydrogen bromide to the C=C bond	-17.7
C#CC=COCC=C + bromine (BrBr) = C#CC(Br)C(Br)OCC=C	addition of bromine to the C=C bond	-22.0
C#CC=COCC=C + hydrogen bromide (Br) = C#CC=COCC(C)Br	addition of hydrogen bromide to the C=C bond	-20.1
C#CC=COCCC#N + hydrogen bromide (Br) = C#CCC(Br)OCCC#N	addition of hydrogen bromide to the C=C bond	-14.3
C#CC=COCCC#N + chlorine (ClCl) = C#CC=COCC(Cl)C#N + hydrogen chloride (Cl)	chlorination of a saturated carbon	-22.2
C#CC=COCCC#N + hydrogen chloride (Cl) = C#CCC(Cl)OCCC#N	addition of hydrogen chloride to the C=C bond	-12.8
C#CC=COCCC#N + water (O) = C#CCC(O)OCCC#N	addition of water to the C=C bond	-13.8
C#CC=COCCc1ccccc1 + methane (C) = C#CC=COC + ethylbenzene (CCc1ccccc1)	exchange of groups with methane	5.8
C#CC=COCCc1ccccc1 + water (O) = C#CC(O)COCCc1ccccc1	addition of water to the C=C bond	-1.9
C#CC=COCCc1ccccc1 + hydrogen ([H][H]) = C#CCCOCCc1ccccc1	hydrogenation of the C=C bond	-22.4
C#CC=COCCc1ccccc1 + hydrogen chloride (Cl) = C#CC(Cl)COCCc1ccccc1	addition of hydrogen chloride to the C=C bond	-4.5
C#CC=COCO + hydrogen ([H][H]) = C=CC=COCO	hydrogenation of the C#C bond to C=C	-41.1
C#CC=COCO + water (O) = C#CC(O)COCO	addition of water to the C=C bond	-2.8
C#CC=COCO + methane (C) = acetylene (C#C) + CC=COCO	exchange of groups with methane	9.7
C#CC=COCO + chlorine (ClCl) = C#CC=COC(O)Cl + hydrogen chloride (Cl)	chlorination of a saturated carbon	-30.7
C#CCC=COCC + hydrogen ([H][H]) = C#CCCCOCC	hydrogenation of the C=C bond	-27.2
C#CCC=COCC + hydrogen chloride (Cl) = C#CCC(Cl)COCC	addition of hydrogen chloride to the C=C bond	-12.4
C#CCC=COCC + chlorine (ClCl) = C#CCC=COCCCl + hydrogen chloride (Cl)	chlorination of a saturated carbon	-27.1
C#CCC=COCC + 1,3-butadiene (C=CC=C) = C#CCC1CC=CCC1OCC	Diels-Alder reaction with 1,3-butadiene	-39.5
C#CCC=COCC(C)C + hydrogen chloride (Cl) = C#CCC(Cl)COCC(C)C	addition of hydrogen chloride to the C=C bond	-12.5
C#CCC=COCC(C)C + water (O) = C#CCCC(O)OCC(C)C	addition of water to the C=C bond	-16.4
C#CCC=COCC(C)C + hydrogen ([H][H]) = C#CCCCOCC(C)C	hydrogenation of the C=C bond	-27.3
C#CCC=COCC(C)C + hydrogen ([H][H]) = C=CCC=COCC(C)C	hydrogenation of the C#C bond to C=C	-40.7